Conformers (computed, isolated molecules, atoms numbered as in the SMILES, hydrogens last, machine-learned potential, ±0.4 kJ/mol)

O=C(N[C@@H]1CCCOC1)[C@@H]1CCCCO1

conformer	shape	energy above the lowest (kJ/mol)
1	O1-C2-N3-C4 -3°; C2-N3-C4-C5 -100°; O1-C2-C10-C11 -61°; N3 on C4 equatorial; C2 on C10 equatorial	0.00
2	O1-C2-N3-C4 -1°; C2-N3-C4-C5 61°; O1-C2-C10-C11 -57°; N3 on C4 equatorial; C2 on C10 equatorial; hydrogen bond N3-H···O15 2.05 Å	3.21
3	O1-C2-N3-C4 -5°; C2-N3-C4-C5 -96°; O1-C2-C10-C11 -60°	21.32
4	O1-C2-N3-C4 -3°; C2-N3-C4-C5 -91°; O1-C2-C10-C11 -58°	24.05
5	O1-C2-N3-C4 -174°; C2-N3-C4-C5 -113°; O1-C2-C10-C11 -3°; N3 on C4 equatorial; C2 on C10 axial	24.30

O=C(N[C@@H]1CCCOC1)N[C@@]12CCCC[C@@H](CO)[C@H]1C2

conformer	shape	energy above the lowest (kJ/mol)
1	O1-C2-N3-C4 156°; C2-N3-C4-C5 -70°; O1-C2-N10-C11 -11°; C2-N10-C11-C12 75°; C15-C16-C17-O18 50°; N3 on C4 equatorial; hydrogen bond N10-H···O18 1.94 Å	0.00
2	O1-C2-N3-C4 9°; C2-N3-C4-C5 -164°; O1-C2-N10-C11 11°; C2-N10-C11-C12 79°; C15-C16-C17-O18 -168°; N3 on C4 equatorial	4.13
3	O1-C2-N3-C4 -4°; C2-N3-C4-C5 62°; O1-C2-N10-C11 -162°; C2-N10-C11-C12 75°; C15-C16-C17-O18 -77°; N3 on C4 equatorial	13.16
4	O1-C2-N3-C4 13°; C2-N3-C4-C5 -161°; O1-C2-N10-C11 10°; C2-N10-C11-C12 80°; C15-C16-C17-O18 -72°; N3 on C4 axial	13.91

O=C(N[C@@H]1CCCS1)[C@@]12CCCCC[C@@H]1CNCC2

conformer	shape	energy above the lowest (kJ/mol)
1	O1-C2-N3-C4 -2°; C2-N3-C4-C5 -78°; O1-C2-C9-C10 92°; C2 on C9 axial; C10 on C9 equatorial; C14 on C15 axial	0.00
2	O1-C2-N3-C4 4°; C2-N3-C4-C5 -81°; O1-C2-C9-C10 -92°; C2 on C9 axial; C10 on C9 equatorial; C14 on C15 axial	5.56
3	O1-C2-N3-C4 3°; C2-N3-C4-C5 -80°; O1-C2-C9-C10 76°; C2 on C9 axial; C10 on C9 equatorial; C14 on C15 axial	8.68
4	O1-C2-N3-C4 -2°; C2-N3-C4-C5 -81°; O1-C2-C9-C10 -89°; C2 on C9 axial; C10 on C9 equatorial; C14 on C15 axial	10.23
5	O1-C2-N3-C4 -3°; C2-N3-C4-C5 -83°; O1-C2-C9-C10 87°; C2 on C9 axial; C10 on C9 equatorial; C14 on C15 axial	12.70

O=C(N[C@@H]1CCCS1)[C@]12CCCCC[C@@H]1CNCC2

conformer	shape	energy above the lowest (kJ/mol)
1	O1-C2-N3-C4 1°; C2-N3-C4-C5 -76°; O1-C2-C9-C10 119°; C2 on C9 axial; C10 on C9 equatorial; C14 on C15 equatorial	0.00
2	O1-C2-N3-C4 -3°; C2-N3-C4-C5 -83°; O1-C2-C9-C10 117°; C2 on C9 axial; C10 on C9 equatorial; C14 on C15 equatorial	4.43
3	O1-C2-N3-C4 4°; C2-N3-C4-C5 -110°; O1-C2-C9-C10 159°; C2 on C9 axial; C10 on C9 equatorial; C14 on C15 equatorial	7.05
4	O1-C2-N3-C4 14°; C2-N3-C4-C5 -156°; O1-C2-C9-C10 144°; C2 on C9 axial; C10 on C9 equatorial; C14 on C15 equatorial	7.56
5	O1-C2-N3-C4 1°; C2-N3-C4-C5 -78°; O1-C2-C9-C10 123°; C2 on C9 axial; C10 on C9 equatorial; C14 on C15 equatorial	8.89

O=C(N[C@@H]1CCCS1)[C@]12CCCCC[C@H]1CNCC2

conformer	shape	energy above the lowest (kJ/mol)
1	O1-C2-N3-C4 3°; C2-N3-C4-C5 -80°; O1-C2-C9-C10 86°; C2 on C9 axial; C10 on C9 equatorial; C14 on C15 axial	0.00
2	O1-C2-N3-C4 4°; C2-N3-C4-C5 -81°; O1-C2-C9-C10 86°; C2 on C9 axial; C10 on C9 equatorial; C14 on C15 axial	0.00
3	O1-C2-N3-C4 5°; C2-N3-C4-C5 -81°; O1-C2-C9-C10 -88°; C2 on C9 axial; C10 on C9 equatorial; C14 on C15 axial	2.64
4	O1-C2-N3-C4 -14°; C2-N3-C4-C5 54°; O1-C2-C9-C10 91°; C2 on C9 axial; C10 on C9 equatorial; C14 on C15 axial	16.33

O=C(N[C@@H]1CCCS1)[C@H]1C[C@@H]1B(O)O

conformer	shape	energy above the lowest (kJ/mol)
1	O1-C2-N3-C4 7°; C2-N3-C4-C5 -124°; O1-C2-C9-C10 -36°; C10-C11-B12-O13 143°; C11-B12-O13-H27 0°	0.00
2	O1-C2-N3-C4 9°; C2-N3-C4-C5 -140°; O1-C2-C9-C10 -38°; C10-C11-B12-O13 -34°; C11-B12-O13-H27 180°	0.28
3	O1-C2-N3-C4 -153°; C2-N3-C4-C5 -164°; O1-C2-C9-C10 17°; C10-C11-B12-O13 5°; C11-B12-O13-H27 -175°	7.89
4	O1-C2-N3-C4 0°; C2-N3-C4-C5 -88°; O1-C2-C9-C10 -31°; C10-C11-B12-O13 -35°; C11-B12-O13-H27 179°	13.28